## Computed enthalpies of homolysis (isolated molecules, 298.15 K, some bonds left out, from a machine-learned potential, ±3 kJ/mol)

### Cc1cc(S)nn1CN

bond,radicals formed,enthalpy of homolysis (kJ/mol)
C-H,Cc1[c]c(S)nn1CN + [H],505.2
C-C,[CH3] + NCn1[c]cc(S)n1,464.0
N-H,Cc1cc(S)nn1C[NH] + [H],430.0
C-S,Cc1c[c]nn1CN + [SH],385.2
C-H,[CH2]c1cc(S)nn1CN + [H],375.2
C-H,Cc1cc(S)nn1[CH]N + [H],374.6
C-N,[CH2]n1nc(S)cc1C + [NH2],341.9
C-N,CC1=CC(S)=N[N]1 + [CH2]N,335.0
S-H,Cc1cc([S])nn1CN + [H],334.5

### Cc1cc(Sc2n[nH]nc2C=NO)c2c(c1)N(B(O)O)CC2CO

bond,radicals formed,enthalpy of homolysis (kJ/mol)
B-O,Cc1cc(Sc2n[nH]nc2C=NO)c2c(c1)N([B]O)CC2CO + [OH],604.8
C-C,Cc1cc(Sc2[c]n[nH]n2)c2c(c1)N(B(O)O)CC2CO + [CH]=NO,517.3
C-H,Cc1[c]c2c(c(Sc3n[nH]nc3C=NO)c1)C(CO)CN2B(O)O + [H],479.2
C-H,Cc1[c]c(Sc2n[nH]nc2C=NO)c2c(c1)N(B(O)O)CC2CO + [H],476.6
B-N,Cc1cc2c(c(Sc3n[nH]nc3C=NO)c1)C(CO)C[N]2 + O[B]O,450.1
O-H,Cc1cc(Sc2n[nH]nc2C=NO)c2c(c1)N(B([O])O)CC2CO + [H],450.1
C-H,Cc1cc(Sc2n[nH]nc2[C]=NO)c2c(c1)N(B(O)O)CC2CO + [H],441.5
O-H,Cc1cc(Sc2n[nH]nc2C=NO)c2c(c1)N(B(O)O)CC2C[O] + [H],439.1
C-C,[CH3] + OCC1CN(B(O)O)c2c[c]cc(Sc3n[nH]nc3C=NO)c21,430.9
C-O,[CH2]C1CN(B(O)O)c2cc(C)cc(Sc3n[nH]nc3C=NO)c21 + [OH],422.0
N-H,Cc1cc(SC2=N[N]N=C2C=NO)c2c(c1)N(B(O)O)CC2CO + [H],414.5
C-H,Cc1cc(Sc2n[nH]nc2C=NO)c2c(c1)N(B(O)O)CC2[CH]O + [H],403.1
C-H,[CH2]c1cc(Sc2n[nH]nc2C=NO)c2c(c1)N(B(O)O)CC2CO + [H],400.9
C-H,Cc1cc(Sc2n[nH]nc2C=NO)c2c(c1)N(B(O)O)[CH]C2CO + [H],384.9
C-S,Cc1cc([S])c2c(c1)N(B(O)O)CC2CO + ON=Cc1[c]n[nH]n1,375.6
C-H,Cc1cc(Sc2n[nH]nc2C=NO)c2c(c1)N(B(O)O)C[C]2CO + [H],371.6
O-H,Cc1cc(Sc2n[nH]nc2C=N[O])c2c(c1)N(B(O)O)CC2CO + [H],367.8
C-S,Cc1c[c]c2c(c1)N(B(O)O)CC2CO + ON=Cc1n[nH]nc1[S],366.0
C-C,Cc1cc(Sc2n[nH]nc2C=NO)c2c(c1)N(B(O)O)C[CH]2 + [CH2]O,322.9
N-O,Cc1cc(Sc2n[nH]nc2C=[N])c2c(c1)N(B(O)O)CC2CO + [OH],278.8

### Cc1cc2c(C)cc(N(Cc3cncs3)C(=O)O)cc2nn1

bond,radicals formed,enthalpy of homolysis (kJ/mol)
C-H,Cc1cc2c(C)cc(N(Cc3cncs3)C(=O)O)[c]c2nn1 + [H],482.7
C-H,Cc1cc2c(C)cc(N(Cc3[c]ncs3)C(=O)O)cc2nn1 + [H],479.4
C-H,Cc1cc2c(C)[c]c(N(Cc3cncs3)C(=O)O)cc2nn1 + [H],475.3
C-H,Cc1cc2c(C)cc(N(Cc3cn[c]s3)C(=O)O)cc2nn1 + [H],464.5
C-H,Cc1[c]c2c(C)cc(N(Cc3cncs3)C(=O)O)cc2nn1 + [H],463.2
O-H,Cc1cc2c(C)cc(N(Cc3cncs3)C([O])=O)cc2nn1 + [H],456.0
C-N,Cc1cc2c(C)c[c]cc2nn1 + O=C(O)[N]Cc1cncs1,449.3
C-O,Cc1cc2c(C)cc(N([C]=O)Cc3cncs3)cc2nn1 + [OH],448.8
C-C,Cc1cc2[c]cc(N(Cc3cncs3)C(=O)O)cc2nn1 + [CH3],438.4
C-C,[CH2]N(C(=O)O)c1cc(C)c2cc(C)nnc2c1 + [c]1cncs1,434.1
C-C,[CH3] + Cc1cc(N(Cc2cncs2)C(=O)O)cc2nn[c]cc12,432.7
C-H,[CH2]c1cc2c(C)cc(N(Cc3cncs3)C(=O)O)cc2nn1 + [H],378.3
C-H,[CH2]c1cc(N(Cc2cncs2)C(=O)O)cc2nnc(C)cc12 + [H],377.1
C-H,Cc1cc2c(C)cc(N([CH]c3cncs3)C(=O)O)cc2nn1 + [H],356.0